## Bond strengths (computed, gas phase, 298.15 K, some bonds left out, machine-learned potential, ±1.9 kJ/mol)

### CC(=O)CCS(C)=O

| bond | radicals formed | bond dissociation enthalpy (kJ/mol) |
| --- | --- | --- |
| C-H | [CH2]S(=O)CCC(C)=O + [H] | 420 |
| C-H | CC(=O)C[CH]S(C)=O + [H] | 410 |
| C-H | [CH2]C(=O)CCS(C)=O + [H] | 404 |
| C-H | CC(=O)[CH]CS(C)=O + [H] | 380 |
| C-C | [CH3] + CS(=O)CC[C]=O | 359 |
| C-C | [CH2]C(C)=O + [CH2]S(C)=O | 356 |
| C-C | C[C]=O + [CH2]CS(C)=O | 348 |
| C-S | [CH2]CC(C)=O + C[S]=O | 230 |
| C-S | CC(=O)CC[S]=O + [CH3] | 228 |

### CS(=O)CBr

| bond | radicals formed | bond dissociation enthalpy (kJ/mol) |
| --- | --- | --- |
| C-H | [CH2]S(=O)CBr + [H] | 427 |
| C-H | CS(=O)[CH]Br + [H] | 411 |
| C-Br | [CH2]S(C)=O + [Br] | 285 |
| C-S | [CH3] + O=[S]CBr | 232 |
| C-S | C[S]=O + [CH2]Br | 215 |

### CS(=O)CC(C)(C)C

| bond | radicals formed | bond dissociation enthalpy (kJ/mol) |
| --- | --- | --- |
| C-H | [CH2]C(C)(C)CS(C)=O + [H] | 429 |
| C-H | [CH2]S(=O)CC(C)(C)C + [H] | 423 |
| C-H | CS(=O)[CH]C(C)(C)C + [H] | 416 |
| C-C | [CH2]S(C)=O + C[C](C)C | 361 |
| C-C | C[C](C)CS(C)=O + [CH3] | 353 |
| C-S | C[S]=O + [CH2]C(C)(C)C | 226 |
| C-S | [CH3] + CC(C)(C)C[S]=O | 226 |

### CS(=O)CC(F)(F)F

| bond | radicals formed | bond dissociation enthalpy (kJ/mol) |
| --- | --- | --- |
| C-F | CS(=O)C[C](F)F + [F] | 520 |
| C-H | [CH2]S(=O)CC(F)(F)F + [H] | 427 |
| C-H | CS(=O)[CH]C(F)(F)F + [H] | 423 |
| C-C | [CH2]S(C)=O + F[C](F)F | 400 |
| C-S | [CH3] + O=[S]CC(F)(F)F | 227 |
| C-S | C[S]=O + [CH2]C(F)(F)F | 216 |

### CS(=O)CC(F)F

| bond | radicals formed | bond dissociation enthalpy (kJ/mol) |
| --- | --- | --- |
| C-F | CS(=O)C[CH]F + [F] | 493 |
| C-H | [CH2]S(=O)CC(F)F + [H] | 426 |
| C-H | CS(=O)C[C](F)F + [H] | 422 |
| C-H | CS(=O)[CH]C(F)F + [H] | 422 |
| C-C | [CH2]S(C)=O + F[CH]F | 389 |
| C-S | [CH3] + O=[S]CC(F)F | 228 |
| C-S | C[S]=O + [CH2]C(F)F | 224 |

### CS(=O)CC1CCC1

| bond | radicals formed | bond dissociation enthalpy (kJ/mol) |
| --- | --- | --- |
| C-H | [CH2]S(=O)CC1CCC1 + [H] | 423 |
| C-H | CS(=O)CC1[CH]CC1 + [H] | 421 |
| C-H | CS(=O)CC1C[CH]C1 + [H] | 419 |
| C-H | CS(=O)[CH]C1CCC1 + [H] | 409 |
| C-H | CS(=O)C[C]1CCC1 + [H] | 404 |
| C-C | [CH2]S(C)=O + [CH]1CCC1 | 381 |
| C-S | [CH3] + O=[S]CC1CCC1 | 227 |
| C-S | C[S]=O + [CH2]C1CCC1 | 225 |

### CS(=O)CF

| bond | radicals formed | bond dissociation enthalpy (kJ/mol) |
| --- | --- | --- |
| C-F | [CH2]S(C)=O + [F] | 451 |
| C-H | [CH2]S(=O)CF + [H] | 426 |
| C-H | CS(=O)[CH]F + [H] | 418 |
| C-S | [CH3] + O=[S]CF | 232 |
| C-S | C[S]=O + [CH2]F | 214 |

### CS(=O)COC(F)(F)F

| bond | radicals formed | bond dissociation enthalpy (kJ/mol) |
| --- | --- | --- |
| C-F | CS(=O)CO[C](F)F + [F] | 534 |
| C-H | [CH2]S(=O)COC(F)(F)F + [H] | 427 |
| C-H | CS(=O)[CH]OC(F)(F)F + [H] | 415 |
| C-O | [CH2]S(C)=O + [O]C(F)(F)F | 391 |
| C-S | [CH3] + O=[S]COC(F)(F)F | 234 |
| C-S | C[S]=O + [CH2]OC(F)(F)F | 208 |